# Bond dissociation enthalpies, computed (isolated molecules, 298.15 K, ±2 kJ/mol)

## CC(=O)NCNC(=O)c1ccccc1

bond	radicals formed	bond dissociation enthalpy (kJ/mol)
C-C	[CH3] + O=[C]NCNC(=O)c1ccccc1	375
C-H	CC(=O)N[CH]NC(=O)c1ccccc1 + [H]	382
C-N	[CH2]NC(C)=O + [NH]C(=O)c1ccccc1	388
C-N	CC([NH])=O + [CH2]NC(=O)c1ccccc1	392
C-H	[CH2]C(=O)NCNC(=O)c1ccccc1 + [H]	411
C-N	CC(=O)NC[NH] + O=[C]c1ccccc1	415
C-N	C[C]=O + [NH]CNC(=O)c1ccccc1	415
C-C	CC(=O)NCN[C]=O + [c]1ccccc1	429
N-H	CC(=O)NC[N]C(=O)c1ccccc1 + [H]	457
N-H	CC(=O)[N]CNC(=O)c1ccccc1 + [H]	460
C-H	CC(=O)NCNC(=O)c1[c]cccc1 + [H]	466
C-H	CC(=O)NCNC(=O)c1cc[c]cc1 + [H]	472
C-H	CC(=O)NCNC(=O)c1c[c]ccc1 + [H]	472

## CCC1CC(CN)CCC1CN

bond	radicals formed	bond dissociation enthalpy (kJ/mol)
C-C	CCC1[CH]CCC(CN)C1 + [CH2]N	334
C-C	CCC1C[CH]CCC1CN + [CH2]N	341
C-N	[CH2]C1CCC(CN)CC1CC + [NH2]	356
C-C	[CH2]C + NCC1[CH]CC(CN)CC1	361
C-N	[CH2]C1CCC(CN)C(CC)C1 + [NH2]	362
C-C	[CH3] + [CH2]C1CC(CN)CCC1CN	372
C-H	CCC1CC(CN)CCC1[CH]N + [H]	387
C-H	CCC1CC([CH]N)CCC1CN + [H]	390
C-H	CC[C]1CC(CN)CCC1CN + [H]	405
C-H	CCC1CC(CN)CC[C]1CN + [H]	409
C-H	CCC1CC(CN)C[CH]C1CN + [H]	413
C-H	C[CH]C1CC(CN)CCC1CN + [H]	413
C-H	CCC1C[C](CN)CCC1CN + [H]	413
N-H	CCC1CC(CN)CCC1C[NH] + [H]	414
N-H	CCC1CC(C[NH])CCC1CN + [H]	416
C-H	CCC1[CH]C(CN)CCC1CN + [H]	417
C-H	CCC1CC(CN)[CH]CC1CN + [H]	419
C-H	[CH2]CC1CC(CN)CCC1CN + [H]	423

## CSC1CN(C(=O)O)CCO1

bond	radicals formed	bond dissociation enthalpy (kJ/mol)
C-S	C[S] + O=C(O)N1C[CH]OCC1	301
C-S	[CH3] + O=C(O)N1CCOC([S])C1	314
C-H	CSC1[CH]N(C(=O)O)CCO1 + [H]	388
C-H	CS[C]1CN(C(=O)O)CCO1 + [H]	390
C-H	[CH2]SC1CN(C(=O)O)CCO1 + [H]	396
C-H	CSC1CN(C(=O)O)[CH]CO1 + [H]	396
C-N	CSC1C[N]CCO1 + O=[C]O	405
C-H	CSC1CN(C(=O)O)C[CH]O1 + [H]	412
C-O	CSC1CN([C]=O)CCO1 + [OH]	453
O-H	CSC1CN(C([O])=O)CCO1 + [H]	455